Bond dissociation enthalpies (calculated, isolated molecules, 298.15 K, machine-learned potential, ±0.02 eV)

CCN=CCS:

bond	radicals formed	bond dissociation enthalpy (eV)
C-H	[CH2]CN=CCS + hydrogen atom ([H])	4.434
C-H	CCN=[C]CS + hydrogen atom ([H])	4.265
S-H	CCN=CC[S] + hydrogen atom ([H])	3.803
C-H	C[CH]N=CCS + hydrogen atom ([H])	3.700
C-H	CCN=C[CH]S + hydrogen atom ([H])	3.665
C-C	[CH]=NCC + [CH2]S	3.644
C-C	methyl radical ([CH3]) + [CH2]N=CCS	3.399
C-N	ethyl radical ([CH2]C) + [N]=CCS	3.302
C-S	[CH2]C=NCC + sulfanyl radical ([SH])	2.773

CCC1CCN(O)C1:

bond	radicals formed	bond dissociation enthalpy (eV)
C-H	[CH2]CC1CCN(O)C1 + hydrogen atom ([H])	4.395
C-H	C[CH]C1CCN(O)C1 + hydrogen atom ([H])	4.279
C-H	CCC1[CH]CN(O)C1 + hydrogen atom ([H])	4.242
C-H	CC[C]1CCN(O)C1 + hydrogen atom ([H])	4.174
C-H	CCC1C[CH]N(O)C1 + hydrogen atom ([H])	4.027
C-H	CCC1[CH]N(O)CC1 + hydrogen atom ([H])	4.023
C-C	methyl radical ([CH3]) + [CH2]C1CCN(O)C1	3.870
C-C	ethyl radical ([CH2]C) + ON1C[CH]CC1	3.751
O-H	CCC1CCN([O])C1 + hydrogen atom ([H])	3.135
N-O	CCC1CC[N]C1 + hydroxyl radical ([OH])	2.580

C=CC12CNCC1SC2:

bond	radicals formed	bond dissociation enthalpy (eV)
C-H	[CH]=CC12CNCC1SC2 + hydrogen atom ([H])	4.794
C-H	C=[C]C12CNCC1SC2 + hydrogen atom ([H])	4.648
C-C	vinyl radical ([CH]=C) + C1NCC2SC[C]12	4.466
C-H	C=CC12CNC[C]1SC2 + hydrogen atom ([H])	4.314
N-H	C=CC12C[N]CC1SC2 + hydrogen atom ([H])	4.172
C-H	C=CC12[CH]NCC1SC2 + hydrogen atom ([H])	4.041
C-H	C=CC12[CH]SC1CNC2 + hydrogen atom ([H])	4.013
C-H	C=CC12CN[CH]C1SC2 + hydrogen atom ([H])	3.921

CSC1CCCC(F)C1:

bond	radicals formed	bond dissociation enthalpy (eV)
C-F	CSC1C[CH]CCC1 + fluorine atom ([F])	4.994
C-H	CSC1[CH]C(F)CCC1 + hydrogen atom ([H])	4.369
C-H	CSC1CC[CH]C(F)C1 + hydrogen atom ([H])	4.345
C-H	CSC1[CH]CCC(F)C1 + hydrogen atom ([H])	4.324
C-H	CSC1C[CH]CC(F)C1 + hydrogen atom ([H])	4.305
C-H	CSC1CCC[C](F)C1 + hydrogen atom ([H])	4.272
C-H	[CH2]SC1CCCC(F)C1 + hydrogen atom ([H])	4.048
C-H	CS[C]1CCCC(F)C1 + hydrogen atom ([H])	4.008
C-S	methyl radical ([CH3]) + FC1CCCC([S])C1	3.195
C-S	C[S] + FC1C[CH]CCC1	3.135

O=C(CBr)NCBr:

bond	radicals formed	bond dissociation enthalpy (eV)
N-H	O=C(CBr)[N]CBr + hydrogen atom ([H])	4.828
C-N	[NH]C(=O)CBr + [CH2]Br	4.230
C-N	O=[C]CBr + [NH]CBr	4.195
C-H	O=C(CBr)N[CH]Br + hydrogen atom ([H])	4.155
C-H	O=C([CH]Br)NCBr + hydrogen atom ([H])	4.067
C-C	O=[C]NCBr + [CH2]Br	3.794
C-Br	[CH2]C(=O)NCBr + bromine atom ([Br])	2.835
C-Br	[CH2]NC(=O)CBr + bromine atom ([Br])	2.765

OCCSc1ncns1:

bond	radicals formed	bond dissociation enthalpy (eV)
C-H	OCCSc1n[c]ns1 + hydrogen atom ([H])	4.931
O-H	[O]CCSc1ncns1 + hydrogen atom ([H])	4.601
C-H	OC[CH]Sc1ncns1 + hydrogen atom ([H])	4.197
C-O	hydroxyl radical ([OH]) + [CH2]CSc1ncns1	4.086
C-S	OCC[S] + [c]1ncns1	3.889
C-H	O[CH]CSc1ncns1 + hydrogen atom ([H])	3.885
C-C	[CH2]O + [CH2]Sc1ncns1	3.580
C-S	[CH2]CO + [S]c1ncns1	3.205

O=P(O)(O)C=CCO:

bond	radicals formed	bond dissociation enthalpy (eV)
O-P	O=[P](O)C=CCO + hydroxyl radical ([OH])	5.362
O-H	[O]P(=O)(O)C=CCO + hydrogen atom ([H])	5.112
O-H	[O]CC=CP(=O)(O)O + hydrogen atom ([H])	4.717
C-H	O=P(O)(O)[C]=CCO + hydrogen atom ([H])	4.689
C-H	O=P(O)(O)C=[C]CO + hydrogen atom ([H])	4.657
C-P	O=[P](O)O + [CH]=CCO	4.593
C-C	[CH]=CP(=O)(O)O + [CH2]O	4.402
C-O	[CH2]C=CP(=O)(O)O + hydroxyl radical ([OH])	3.579
C-H	O=P(O)(O)C=C[CH]O + hydrogen atom ([H])	3.255

COCC1CNC1=O:

bond	radicals formed	bond dissociation enthalpy (eV)
N-H	COCC1C[N]C1=O + hydrogen atom ([H])	4.678
C-H	COC[C]1CNC1=O + hydrogen atom ([H])	4.315
C-H	COCC1[CH]NC1=O + hydrogen atom ([H])	4.280
C-H	[CH2]OCC1CNC1=O + hydrogen atom ([H])	4.192
C-H	CO[CH]C1CNC1=O + hydrogen atom ([H])	4.100
C-C	[CH2]OC + O=C1[CH]CN1	3.811
C-O	methoxy radical (C[O]) + [CH2]C1CNC1=O	3.700
C-O	methyl radical ([CH3]) + [O]CC1CNC1=O	3.652